**Reaction enthalpies from bond strengths (computed, gas phase, 298.15 K, bond dissociation enthalpies in kcal/mol, ±0.6 kcal/mol)**

OC(=CC1CO1)Cc1ccc(Cl)cc1 + ClCl → OC(=CC1(Cl)CO1)Cc1ccc(Cl)cc1 + Cl
Broken: C-H in OC(=CC1CO1)Cc1ccc(Cl)cc1 96.0, Cl-Cl in ClCl 57.8
Formed: C-Cl in OC(=CC1(Cl)CO1)Cc1ccc(Cl)cc1 81.4, H-Cl in Cl 103.0
ΔH = 153.8 - 184.4 = -30.6 kcal/mol